# Calculated conformers (gas phase, atoms numbered as in the SMILES, hydrogens last, machine-learned potential, ±0.4 kJ/mol)

## CO[C@@H](C)SC(=O)c1nc(O)n[nH]1

conformer: shape | relative energy (kJ/mol)
1: C1-O2-C3-C4 170°; O2-C3-S5-C6 100°; C3-S5-C6-O7 0°; S5-C6-C8-N9 -1°; N9-C10-O11-H21 180° | 0.0
2: C1-O2-C3-C4 163°; O2-C3-S5-C6 154°; C3-S5-C6-O7 2°; S5-C6-C8-N9 1°; N9-C10-O11-H21 0° | 1.7
3: C1-O2-C3-C4 -54°; O2-C3-S5-C6 152°; C3-S5-C6-O7 2°; S5-C6-C8-N9 0°; N9-C10-O11-H21 180° | 13.2
4: C1-O2-C3-C4 86°; O2-C3-S5-C6 161°; C3-S5-C6-O7 0°; S5-C6-C8-N9 -1°; N9-C10-O11-H21 0° | 14.5
5: C1-O2-C3-C4 163°; O2-C3-S5-C6 155°; C3-S5-C6-O7 -4°; S5-C6-C8-N9 168°; N9-C10-O11-H21 1° | 19.0

## CCC(=O)SCN

1: C1-C2-C3-O4 3°; C2-C3-S5-C6 -180°; C3-S5-C6-N7 -70°; S5-C6-N7-H15 64° | 0.0
2: C1-C2-C3-O4 -77°; C2-C3-S5-C6 -177°; C3-S5-C6-N7 -70°; S5-C6-N7-H15 64° | 0.9
3: C1-C2-C3-O4 -2°; C2-C3-S5-C6 -179°; C3-S5-C6-N7 -74°; S5-C6-N7-H15 -165° | 11.3
4: C1-C2-C3-O4 68°; C2-C3-S5-C6 176°; C3-S5-C6-N7 -72°; S5-C6-N7-H15 -165° | 11.6
5: C1-C2-C3-O4 -2°; C2-C3-S5-C6 179°; C3-S5-C6-N7 -178°; S5-C6-N7-H15 60° | 11.8